Bond lengths and angles of CC#C/C=C\C=N/C (calculated, gas phase, atoms numbered as in the SMILES, hydrogens last)

bond,length (Å)
C1-C2,1.458
C2#C3,1.209
C3-C4,1.423
C4=C5,1.349
C5-C6,1.460
C6=N7,1.279
N7-C8,1.458
C1-H9,1.088
C1-H10,1.088
C1-H11,1.088
C4-H12,1.082
C5-H13,1.080
C6-H14,1.087
C8-H15,1.092
C8-H16,1.092
C8-H17,1.086

angle,value (degrees)
C1-C2-C3,179.1
C2-C3-C4,178.4
C3-C4-C5,124.6
C4-C5-C6,122.8
C5-C6-N7,127.4
C6-N7-C8,118.3